## Reaction enthalpies from bond strengths, calculated (isolated molecules, 298.15 K, bond dissociation enthalpies in kJ/mol, from a machine-learned potential, ±2 kJ/mol)

N#Cc1ccnc(O)n1 + chlorine (ClCl) → N#Cc1cc(Cl)nc(O)n1 + hydrogen chloride (Cl): ΔH -124 kJ/mol
  broken: C-H in N#Cc1ccnc(O)n1 451, Cl-Cl in chlorine (ClCl) 242
  formed: C-Cl in N#Cc1cc(Cl)nc(O)n1 386, H-Cl in hydrogen chloride (Cl) 431

N#Cc1ncccn1 + chloromethane (CCl) → acetonitrile (CC#N) + Clc1ncccn1: ΔH -31 kJ/mol
  broken: C-C in N#Cc1ncccn1 522, C-Cl in chloromethane (CCl) 350
  formed: C-C in acetonitrile (CC#N) 512, C-Cl in Clc1ncccn1 391

NC(=O)c1ccnc(C(N)=O)n1 + ammonia (N) → hydrazine (NN) + NC(=O)c1nccc(C=O)n1: ΔH 232 kJ/mol
  broken: N-C in NC(=O)c1ccnc(C(N)=O)n1 451, N-H in ammonia (N) 449
  formed: N-N in hydrazine (NN) 274, C-H in NC(=O)c1nccc(C=O)n1 394

NC(=O)c1ccnc(F)n1 + hydrogen fluoride (F) → fluorine (FF) + NC(=O)c1ccncn1: ΔH 494 kJ/mol
  broken: F-C in NC(=O)c1ccnc(F)n1 541, F-H in hydrogen fluoride (F) 570
  formed: F-F in fluorine (FF) 160, C-H in NC(=O)c1ccncn1 457

NC(=O)c1ccnc(N)n1 + hydrogen chloride (Cl) → Nc1nccc(Cl)n1 + formamide (NC=O): ΔH 61 kJ/mol
  broken: C-C in NC(=O)c1ccnc(N)n1 410, Cl-H in hydrogen chloride (Cl) 431
  formed: C-Cl in Nc1nccc(Cl)n1 387, C-H in formamide (NC=O) 393

NC(=O)c1ccnc(S)n1 + methane (C) → acetamide (CC(N)=O) + Sc1ncccn1: ΔH 37 kJ/mol
  broken: C-C in NC(=O)c1ccnc(S)n1 413, C-H in methane (C) 438
  formed: C-C in acetamide (CC(N)=O) 367, C-H in Sc1ncccn1 447